Computed geometry (isolated molecules, Å, at the energy minimum)

36
C14H19NO2
C 2.8081 -0.8809 4.0588
H -3.5461 -0.2750 -0.8159
H -2.0749 -0.8522 1.1766
H 1.4878 1.0737 0.0772
C 2.3169 -1.1065 1.3284
H 4.2638 -1.9829 1.2138
H 0.6446 1.6856 -2.4290
H -0.0603 1.8432 -0.2190
N -1.4795 0.0328 -3.3734
C 3.7765 -1.4462 3.2301
C -0.2117 -0.2033 0.3756
O 0.1330 -0.0991 1.7627
C -1.7541 -0.1592 0.3986
C -0.4611 -0.1561 -2.3143
H -3.9931 1.7746 -1.9768
C 1.3518 -0.5486 2.1654
O -1.9246 1.6983 -1.7599
H -1.8249 -0.8742 -3.6660
H -2.0447 0.8417 0.7189
C 0.5134 0.9337 -0.3892
H 2.1554 -1.1917 0.2649
H -2.3817 -1.5561 -1.1555
C -2.4823 -0.4952 -0.9193
C 0.6835 0.7267 -1.9184
H 4.7135 -1.7936 3.6401
C -3.0839 2.2276 -2.3811
H 1.6402 0.2564 -2.1496
C 1.6071 -0.4344 3.5344
C -1.8011 0.3261 -1.9773
H -0.3020 -1.1962 -2.0543
H -3.0456 2.0645 -3.4581
H -3.0936 3.2921 -2.1679
C 3.5217 -1.5524 1.8719
H 0.1123 -1.1872 0.0233
H 2.9903 -0.7888 5.1205
H 0.8455 0.0029 4.1639
SMILES: CO[C@]12CC[C@H](Oc3ccccc3)CC[C@@H]1N2